Computed electron affinities of radicals (gas phase, 298.15 K, ±0.02 eV)

radical              anion                 electron affinity (eV)
[CH2]C(=O)OC(=O)CCF  [CH2-]C(=O)OC(=O)CCF  2.689
CC(=O)OC(=O)[CH]CF   CC(=O)OC(=O)[CH-]CF   2.844